Enthalpies of isomers, calculated (isolated molecules, 298.15 K)

C9H14FN3OS (±3 kJ/mol):

| isomer | enthalpy above the lowest of these (kJ/mol) |
| --- | --- |
| OC[C@@H]1CCN[C@H](Cc2cnns2)[C@@H]1F | 31 |
| CC(=O)CC(C)(C)C[C@@H](F)c1nnsn1 | 0 |

C7H10O (±0.8 kJ/mol):

| isomer | enthalpy above the lowest of these (kJ/mol) |
| --- | --- |
| CC#C/C=C/OCC | 0 |
| CC#C/C=C\OCC | 7 |

C12H14O2 (±1 kJ/mol):

| isomer | enthalpy above the lowest of these (kJ/mol) |
| --- | --- |
| COc1ccc([C@@H]2O[C@H]2C2CC2)cc1 | 0 |
| COc1ccc([C@@H]2O[C@@H]2C2CC2)cc1 | 2 |

C7H9N (±1.5 kJ/mol):

| isomer | enthalpy above the lowest of these (kJ/mol) |
| --- | --- |
| C#CCC/N=C/C=C | 213 |
| C#C[C@@H]1CN[C@@H]2C[C@H]12 | 223 |
| C#CC[C@@H](C)CC#N | 112 |
| N#CCC1=CCCC1 | 0 |
| CC#C[C@@H]1[C@H]2[C@H](N)[C@@H]12 | 315 |
| C=C/C=C(\C)CC#N | 51 |